# Tautomeric equilibria (computed, gas phase, 298.15 K, machine-learned potential, ±1.7 kJ/mol)

| tautomer A | tautomer B | ΔH (A to B) (kJ/mol) | ΔG (A to B) (kJ/mol) | B at equilibrium (%) |
| --- | --- | --- | --- | --- |
| C#CC1C=CCCC1CC(=C)O | C#CC1C=CCCC1CC(C)=O | -50 | -52 | >99 |
| C#CC1C=CCCC1C=C(C)O | C#CC1C=CCCC1CC(C)=O | -41 | -43 | >99 |
| C#CCC1CCC=CC1=C(O)O | C#CCC1CCC=CC1C(=O)O | -75 | -77 | >99 |
| C=C(O)C1C=CCCC1 | CC(=O)C1C=CCCC1 | -48 | -50 | >99 |
| CC(=O)C1=CCCCC1 | CC(=O)C1C=CCCC1 | 17 | 17 | <1 |
| CC(O)=C1C=CCCC1 | CC(=O)C1C=CCCC1 | -25 | -24 | >99 |
| C=C(O)C1=CCCCC1 | CC(=O)C1C=CCCC1 | -34 | -36 | >99 |